Bond strengths, computed (gas phase, 298.15 K, ±0.4 kcal/mol):

C#CCNC(=O)NCO

| bond | radicals formed | bond dissociation enthalpy (kcal/mol) |
| --- | --- | --- |
| C-C | [C]#C + [CH2]NC(=O)NCO | 116.4 |
| C-N | C#C[CH2] + [NH]C(=O)NCO | 78.6 |
| C-N | C#CC[NH] + O=[C]NCO | 96.3 |
| C-N | C#CCN[C]=O + [NH]CO | 96.5 |
| C-N | C#CCNC([NH])=O + [CH2]O | 94.2 |
| C-O | C#CCNC(=O)N[CH2] + [OH] | 94.2 |
| C-H | [C]#CCNC(=O)NCO + [H] | 133.4 |
| C-H | C#C[CH]NC(=O)NCO + [H] | 82.4 |
| N-H | C#CC[N]C(=O)NCO + [H] | 103.9 |
| N-H | C#CCNC(=O)[N]CO + [H] | 104.5 |
| C-H | C#CCNC(=O)N[CH]O + [H] | 95.4 |
| O-H | C#CCNC(=O)NC[O] + [H] | 108.1 |

O=[N+]([O-])CC=NCCO

| bond | radicals formed | bond dissociation enthalpy (kcal/mol) |
| --- | --- | --- |
| C-C | [CH2][N+](=O)[O-] + [CH]=NCCO | 88.2 |
| C-N | [N]=CC[N+](=O)[O-] + [CH2]CO | 79.0 |
| C-C | [CH2]N=CC[N+](=O)[O-] + [CH2]O | 76.0 |
| C-O | [CH2]CN=CC[N+](=O)[O-] + [OH] | 95.8 |
| C-H | O=[N+]([O-])[CH]C=NCCO + [H] | 89.6 |
| C-H | O=[N+]([O-])C[C]=NCCO + [H] | 98.1 |
| C-H | O=[N+]([O-])CC=N[CH]CO + [H] | 85.9 |
| C-H | O=[N+]([O-])CC=NC[CH]O + [H] | 95.3 |
| O-H | [O]CCN=CC[N+](=O)[O-] + [H] | 106.0 |
| C-N | O=[N+][O-] + [CH2]C=NCCO | 47.1 |

O=C1CCC1Br

| bond | radicals formed | bond dissociation enthalpy (kcal/mol) |
| --- | --- | --- |
| C-Br | O=C1[CH]CC1 + [Br] | 61.8 |
| C-H | O=C1[CH]CC1Br + [H] | 93.3 |
| C-H | O=C1C[CH]C1Br + [H] | 98.8 |
| C-H | O=C1CC[C]1Br + [H] | 88.1 |

BrC=CCBr

| bond | radicals formed | bond dissociation enthalpy (kcal/mol) |
| --- | --- | --- |
| C-Br | [Br] + [CH]=CCBr | 80.7 |
| C-C | [CH]=CBr + [CH2]Br | 99.6 |
| C-Br | [CH2]C=CBr + [Br] | 54.4 |
| C-H | Br[C]=CCBr + [H] | 109.1 |
| C-H | BrC=[C]CBr + [H] | 108.7 |
| C-H | Br[CH]C=CBr + [H] | 85.1 |